**Computed geometry (isolated molecules, Å, at the energy minimum)**

33
C10H15N2O3PS2
C 1.606 -0.521 -2.265
H -0.715 1.957 2.521
H 0.273 -1.386 1.189
H 0.784 1.445 -0.576
H -0.825 3.105 1.172
O -0.985 1.248 -2.910
O -2.785 1.006 1.831
H 1.224 0.004 -3.138
C 1.048 -1.348 0.424
C -0.399 2.156 1.502
N -4.085 0.460 1.778
H 2.021 -1.471 -2.600
H 2.389 0.065 -1.784
C -4.119 -0.202 0.653
H 0.686 2.210 1.481
S 2.733 -3.055 1.674
H -5.029 -0.714 0.389
H 2.243 -2.812 -0.655
C -0.938 1.636 -1.772
H 4.063 -1.214 2.390
P 0.192 -0.844 -1.146
H 0.880 -3.502 0.246
H 4.325 -1.561 0.663
H -1.983 3.143 -2.116
H -2.657 -0.604 -1.008
C -2.905 -0.141 -0.073
C 1.657 -2.739 0.262
O -1.522 2.770 -1.353
C -0.181 0.935 -0.651
N -0.813 1.049 0.646
C 3.582 -1.488 1.454
S 2.347 -0.218 1.038
C -2.113 0.630 0.735
SMILES: CN(c1ccno1)[C@H](C(=O)O)[P@@](C)[C@H]1CSCS1

30
C12H16O2
C 0.765 0.717 -4.078
C -0.101 0.169 2.186
O 1.677 0.768 -0.031
H 0.529 0.729 -5.132
H 1.944 -2.305 2.148
H -1.086 -1.727 0.372
C 1.801 -0.420 0.659
H -2.796 -1.458 0.718
H 0.872 -1.402 -1.425
C 1.374 0.685 -1.365
C 0.669 -0.461 -3.352
H -1.812 -0.153 0.050
C 1.021 -0.684 1.709
C -2.531 0.404 2.689
H -1.405 -1.412 2.801
H -2.622 1.283 2.048
C 1.473 1.875 -2.083
O 1.191 -1.807 2.476
H -2.288 0.747 3.695
C 1.166 1.886 -3.435
H 0.353 -1.373 -3.839
H 1.790 2.770 -1.567
H -3.504 -0.086 2.724
H 1.241 2.811 -3.990
H 2.604 -1.076 0.337
H -0.137 1.068 1.571
H 0.115 0.477 3.213
C 0.968 -0.487 -1.991
C -1.462 -0.536 2.151
C -1.808 -0.999 0.742
SMILES: CC(C)C/C(O)=C\Oc1ccccc1

25
C8H11N3O2S
S 3.124 2.729 0.800
H -0.020 -1.409 -1.190
C 0.045 -2.200 1.678
O 0.106 -0.813 1.373
H 1.451 1.119 1.627
C 1.761 1.709 0.781
H -0.691 -2.367 2.466
O -2.419 1.432 -1.787
C -2.313 0.954 -0.685
N 0.094 1.026 -0.927
C -0.381 -2.887 0.371
H -1.735 -1.877 -1.043
H 1.034 -2.486 2.026
C 1.207 1.737 -0.475
C -0.810 -1.701 -0.497
H -0.926 1.354 0.875
H -0.277 1.378 -1.799
H 0.437 -3.431 -0.093
H 1.733 2.799 -2.354
N 3.007 3.192 -0.772
H -1.201 -3.578 0.547
C -0.967 0.714 -0.015
N -1.037 -0.647 0.499
H -3.186 0.652 -0.090
C 1.964 2.602 -1.315
SMILES: O=C[C@H](Nc1cnsc1)N1CCCO1

20
C9H8O2S
H 3.786 -0.394 1.260
C 0.628 0.951 -1.377
C -1.540 0.094 -0.274
C 2.723 -0.581 1.205
S -1.945 1.513 -2.354
H -4.306 1.131 -1.879
C 1.345 -0.320 -1.002
H -1.041 -0.442 0.521
H 0.878 1.216 -2.405
H 0.974 1.764 -0.738
C 2.049 -0.452 0.087
C -3.315 0.911 -1.522
C 2.093 -1.007 2.469
H 0.472 -1.481 3.244
C -2.951 0.171 -0.434
C -0.859 0.779 -1.242
H -3.662 -0.302 0.225
O 0.761 -1.203 2.366
H 1.219 -1.179 -1.650
O 2.695 -1.168 3.500
SMILES: O=C(O)C=C=CCc1cccs1

29
C10H13NO4S
O 1.475 0.948 2.884
H 3.645 -1.263 -2.361
C 0.570 -1.536 -3.759
H -3.064 0.971 0.450
H -0.184 0.541 4.081
O -2.444 1.716 3.126
C 0.400 -0.997 -1.416
H -2.992 2.761 0.585
H 0.664 -0.835 3.357
O -1.667 -1.080 -0.239
H 1.003 0.290 0.760
O -0.505 2.790 2.009
S -1.518 1.762 2.033
H 2.563 -1.728 -4.535
H -1.720 1.880 -0.310
H -1.429 -0.586 2.131
C 1.958 -1.524 -3.663
C 1.792 -0.991 -1.320
C 2.568 -1.258 -2.442
C -0.653 0.169 2.008
C -0.497 -0.729 -0.253
H 1.185 1.863 2.783
C 0.326 0.184 3.184
H -1.286 -1.299 -2.685
N 0.056 -0.048 0.790
H 0.094 -1.748 -4.706
C -0.207 -1.281 -2.638
H 2.285 -0.811 -0.374
C -2.417 1.840 0.521
SMILES: CS(=O)(=O)[C@H](CO)NC(=O)c1ccccc1

22
C7H11NO2S
H -3.100 -1.492 0.953
H 1.134 -2.238 0.630
C 1.683 1.012 2.291
C -0.641 1.788 -0.893
C -2.433 -0.654 0.762
H 1.375 -1.967 -1.110
N -1.083 -1.181 0.699
H 2.340 0.218 -0.737
H -0.749 2.487 -1.720
O 0.611 0.145 -2.462
C -0.243 -0.912 -0.204
O -1.842 -0.123 -2.199
S -0.560 0.186 -1.634
H 0.282 1.971 -0.347
H 3.187 -0.957 0.248
C 1.956 0.354 1.318
C 2.235 -0.441 0.124
H -1.502 1.837 -0.233
C 1.145 -1.489 -0.158
H -2.483 -0.003 1.635
H 1.463 1.583 3.159
H -2.773 -0.127 -0.126
SMILES: C#CCC/C(=N/C)S(C)(=O)=O